# Electron affinities of radicals, computed (gas phase, 298.15 K, ±0.4 kcal/mol)

radical              anion                 electron affinity (kcal/mol)
[CH2]C(=O)NC(C)CC=C  C=CCC(C)NC([CH2-])=O  37.0
CC(O)[CH]C(=O)O      CC(O)[CH-]C(=O)O      49.0
O=C[CH]C(O)CCl       O=C[CH-]C(O)CCl       58.7
C=CCC(C)[N]C(C)=O    C=CCC(C)[N-]C(C)=O    63.4
[O]C(CCl)CC=O        O=CCC([O-])CCl        65.0
ClC1=NC=C[N]1        Clc1ncc[n-]1          67.1
CC(O)CC([O])=O       CC(O)CC(=O)[O-]       89.3